Conformers, computed (isolated molecules, atoms numbered as in the SMILES, hydrogens last, machine-learned potential, ±0.4 kJ/mol):

**CC(C)[C@@]1(NN)C[C@@H]1C(C)(C)C**

| conformer | shape | ΔE (kJ/mol) |
| --- | --- | --- |
| 1 | C1-C2-C4-N5 65°; C2-C4-N5-N6 83°; C4-N5-N6-H21 91°; C7-C8-C9-C10 101° | 0.0 |
| 2 | C1-C2-C4-N5 66°; C2-C4-N5-N6 99°; C4-N5-N6-H21 -88°; C7-C8-C9-C10 -19° | 2.4 |
| 3 | C1-C2-C4-N5 166°; C2-C4-N5-N6 -78°; C4-N5-N6-H21 93°; C7-C8-C9-C10 74° | 5.0 |
| 4 | C1-C2-C4-N5 -161°; C2-C4-N5-N6 65°; C4-N5-N6-H21 -91°; C7-C8-C9-C10 -140° | 7.0 |
| 5 | C1-C2-C4-N5 77°; C2-C4-N5-N6 -75°; C4-N5-N6-H21 153°; C7-C8-C9-C10 81° | 9.8 |

**CC(C)[C@@]1(O)[C@@H](C(F)(F)F)[C@]1(C)S**

| conformer | shape | ΔE (kJ/mol) |
| --- | --- | --- |
| 1 | C1-C2-C4-O5 62°; C2-C4-O5-H21 -151°; C4-C6-C7-F8 -93°; C6-C11-S13-H26 -156° | 0.0 |
| 2 | C1-C2-C4-O5 59°; C2-C4-O5-H21 70°; C4-C6-C7-F8 150°; C6-C11-S13-H26 -64° | 10.5 |
| 3 | C1-C2-C4-O5 -64°; C2-C4-O5-H21 72°; C4-C6-C7-F8 150°; C6-C11-S13-H26 100° | 11.2 |
| 4 | C1-C2-C4-O5 -151°; C2-C4-O5-H21 -150°; C4-C6-C7-F8 49°; C6-C11-S13-H26 -157° | 28.0 |
| 5 | C1-C2-C4-O5 -78°; C2-C4-O5-H21 -157°; C4-C6-C7-F8 -96°; C6-C11-S13-H26 -156° | 29.9 |

**CC(C)[C@@]1(O)[C@H](C(F)(F)F)[C@]1(C)S**

| conformer | shape | ΔE (kJ/mol) |
| --- | --- | --- |
| 1 | C1-C2-C4-O5 65°; C2-C4-O5-H21 -155°; C4-C6-C7-F8 -155°; C6-C11-S13-H26 -161° | 0.0 |
| 2 | C1-C2-C4-O5 -59°; C2-C4-O5-H21 -166°; C4-C6-C7-F8 98°; C6-C11-S13-H26 53° | 1.3 |
| 3 | C1-C2-C4-O5 83°; C2-C4-O5-H21 -163°; C4-C6-C7-F8 99°; C6-C11-S13-H26 52° | 16.6 |
| 4 | C1-C2-C4-O5 173°; C2-C4-O5-H21 -156°; C4-C6-C7-F8 -158°; C6-C11-S13-H26 -164° | 20.5 |

**CC(C)[C@@]1(O)[C@@H]2C[C@@H]2[C@@]1(OCBr)O[C@@H]1CC[C@H]([Si](C)(C)C)CS1**

| conformer | shape | ΔE (kJ/mol) |
| --- | --- | --- |
| 1 | C1-C2-C4-O5 -174°; C2-C4-O5-H31 63°; C8-C9-O10-C11 -165°; C9-O10-C11-Br12 -116°; C8-C9-O13-C14 -72°; O13 on C14 axial; Si18 on C17 equatorial | 0.0 |
| 2 | C1-C2-C4-O5 59°; C2-C4-O5-H31 65°; C8-C9-O10-C11 -27°; C9-O10-C11-Br12 80°; C8-C9-O13-C14 -67°; O13 on C14 axial; Si18 on C17 equatorial | 3.3 |
| 3 | C1-C2-C4-O5 -42°; C2-C4-O5-H31 -133°; C8-C9-O10-C11 34°; C9-O10-C11-Br12 105°; C8-C9-O13-C14 -57°; O13 on C14 axial; Si18 on C17 equatorial; hydrogen bond O5-H···O10 1.95 Å | 6.9 |
| 4 | C1-C2-C4-O5 57°; C2-C4-O5-H31 178°; C8-C9-O10-C11 -169°; C9-O10-C11-Br12 132°; C8-C9-O13-C14 -56° | 14.3 |
| 5 | C1-C2-C4-O5 56°; C2-C4-O5-H31 158°; C8-C9-O10-C11 -169°; C9-O10-C11-Br12 -116°; C8-C9-O13-C14 -67° | 16.9 |

**CC(C)[C@@]1(O)CCC[C@@H]1COCO**

| conformer | shape | ΔE (kJ/mol) |
| --- | --- | --- |
| 1 | C1-C2-C4-O5 -62°; C2-C4-O5-H21 -85°; C8-C9-C10-O11 -65°; C9-C10-O11-C12 175°; C10-O11-C12-O13 -69°; hydrogen bond O5-H···O11 1.91 Å | 0.0 |
| 2 | C1-C2-C4-O5 -65°; C2-C4-O5-H21 -60°; C8-C9-C10-O11 178°; C9-C10-O11-C12 139°; C10-O11-C12-O13 -73°; hydrogen bond O5-H···O13 2.13 Å | 3.2 |
| 3 | C1-C2-C4-O5 -61°; C2-C4-O5-H21 -58°; C8-C9-C10-O11 178°; C9-C10-O11-C12 138°; C10-O11-C12-O13 -73°; hydrogen bond O5-H···O13 2.12 Å | 3.2 |
| 4 | C1-C2-C4-O5 67°; C2-C4-O5-H21 -161°; C8-C9-C10-O11 -57°; C9-C10-O11-C12 -176°; C10-O11-C12-O13 -68°; hydrogen bond O5-H···O11 1.98 Å | 3.6 |
| 5 | C1-C2-C4-O5 -51°; C2-C4-O5-H21 -155°; C8-C9-C10-O11 -51°; C9-C10-O11-C12 177°; C10-O11-C12-O13 66°; hydrogen bond O5-H···O11 1.91 Å | 4.9 |

**CC(C)[C@@]1(OC(F)(F)F)[C@@H](Cl)[C@@H]1C#N**

| conformer | shape | ΔE (kJ/mol) |
| --- | --- | --- |
| 1 | C1-C2-C4-O5 58°; C2-C4-O5-C6 115°; C4-O5-C6-F7 -40° | 0.0 |
| 2 | C1-C2-C4-O5 51°; C2-C4-O5-C6 79°; C4-O5-C6-F7 146° | 4.4 |
| 3 | C1-C2-C4-O5 -70°; C2-C4-O5-C6 -61°; C4-O5-C6-F7 -32° | 8.4 |
| 4 | C1-C2-C4-O5 148°; C2-C4-O5-C6 85°; C4-O5-C6-F7 -39° | 11.0 |
| 5 | C1-C2-C4-O5 -93°; C2-C4-O5-C6 70°; C4-O5-C6-F7 44° | 15.1 |